# Geometry (computed, isolated molecules, Å, at the energy minimum)

## C=C/C=C(\C(=O)C(F)F)c1ccc(N)cc1, C12H11F2NO

Rotational constants (GHz): 0.721, 0.342, 0.265

27
C=C/C=C(\C(=O)C(F)F)c1ccc(N)cc1
C 2.791 3.497 1.010
C 1.622 2.872 1.207
C 1.336 1.595 0.584
C 0.206 0.863 0.697
C -0.919 1.326 1.555
O -0.795 1.831 2.645
C -2.330 1.157 0.956
F -2.332 1.697 -0.292
F -3.223 1.826 1.702
C 0.019 -0.395 -0.055
C 0.372 -0.500 -1.403
C 0.225 -1.692 -2.092
C -0.288 -2.824 -1.454
N -0.382 -4.038 -2.129
C -0.649 -2.728 -0.108
C -0.498 -1.530 0.574
H 3.003 4.450 1.471
H 3.560 3.061 0.386
H 0.872 3.312 1.848
H 2.115 1.202 -0.062
H -2.642 0.116 0.878
H 0.745 0.373 -1.921
H 0.502 -1.748 -3.137
H -0.446 -3.961 -3.129
H -1.067 -4.676 -1.759
H -1.035 -3.598 0.406
H -0.763 -1.487 1.624

## CC(=O)CC[C@H](NC(C)=O)OC(C)=O, C9H15NO4

Rotational constants (GHz): 0.870, 0.446, 0.335

29
CC(=O)CC[C@H](NC(C)=O)OC(C)=O
C 2.529 -1.021 -2.920
C 1.735 -0.079 -2.056
O 0.873 0.637 -2.524
C 2.078 -0.082 -0.582
C 1.207 0.814 0.288
C -0.075 0.137 0.731
N -0.886 -0.232 -0.374
C -1.849 -1.195 -0.257
C -2.695 -1.404 -1.487
O -2.010 -1.830 0.767
O -0.840 1.054 1.549
C -0.508 1.084 2.854
C -1.466 1.935 3.631
O 0.430 0.486 3.318
H 3.597 -0.901 -2.740
H 2.272 -2.047 -2.655
H 2.302 -0.847 -3.967
H 2.054 -1.118 -0.231
H 3.126 0.221 -0.510
H 1.750 1.090 1.189
H 0.957 1.728 -0.253
H 0.124 -0.745 1.335
H -0.804 0.304 -1.222
H -2.230 -1.009 -2.388
H -2.886 -2.467 -1.602
H -3.651 -0.904 -1.337
H -1.045 2.158 4.605
H -2.396 1.383 3.755
H -1.690 2.849 3.087